# Bond strengths (calculated, isolated molecules, 298.15 K, some bonds left out, ±0.5 kcal/mol)

## N#Cc1nnc(F)s1

bond: radicals formed; bond dissociation enthalpy (kcal/mol)
C-C: [C]#N + Fc1nn[c]s1; 126.8
C-F: N#Cc1nn[c]s1 + [F] (fluorine atom); 122.7

## N#Cc1nnc(N)[nH]1

C-C: [C]#N + Nc1nn[c][nH]1; 134.5
C-N: N#Cc1nn[c][nH]1 + [NH2] (amino radical); 114.0
N-H: N#Cc1nnc([NH])[nH]1 + [H] (hydrogen atom); 90.5
N-H: N#CC1=NN=C(N)[N]1 + [H] (hydrogen atom); 85.3

## N#Cc1nnc(NS(=O)(=O)c2nnns2)nc1C(F)(F)[N+](=O)[O-]

C-C: [C]#N + O=[N+]([O-])C(F)(F)c1[c]nnc(NS(=O)(=O)c2nnns2)n1; 123.7
C-N: N#Cc1nn[c]nc1C(F)(F)[N+](=O)[O-] + [NH]S(=O)(=O)c1nnns1; 112.0
N-H: N#Cc1nnc([N]S(=O)(=O)c2nnns2)nc1C(F)(F)[N+](=O)[O-] + [H] (hydrogen atom); 110.5
C-F: N#Cc1nnc(NS(=O)(=O)c2nnns2)nc1[C](F)[N+](=O)[O-] + [F] (fluorine atom); 108.8
C-C: N#Cc1[c]nc(NS(=O)(=O)c2nnns2)nn1 + O=[N+]([O-])[C](F)F; 96.8
C-S: N#Cc1nnc(N[S](=O)=O)nc1C(F)(F)[N+](=O)[O-] + [c]1nnns1; 83.5
N-S: N#Cc1nnc([NH])nc1C(F)(F)[N+](=O)[O-] + O=[S](=O)c1nnns1; 73.4

## N#Cc1nnc(OC(F)(F)F)o1

C-C: [C]#N + FC(F)(F)Oc1nn[c]o1; 133.0
C-F: N#Cc1nnc(O[C](F)F)o1 + [F] (fluorine atom); 126.9
C-O: N#Cc1nn[c]o1 + [O]C(F)(F)F; 115.0
C-O: N#Cc1nnc([O])o1 + F[C](F)F; 71.5